Conformers (calculated, isolated molecules, atoms numbered as in the SMILES, hydrogens last, from a machine-learned potential, ±0.004 eV):

COC(=O)c1ccc(O)s1:

| conformer | shape | ΔE (eV) |
| --- | --- | --- |
| 1 | C1-O2-C3-O4 0°; O2-C3-C5-C6 -179°; C7-C8-O9-H16 -1° | 0.000 |
| 2 | C1-O2-C3-O4 0°; O2-C3-C5-C6 0°; C7-C8-O9-H16 0° | 0.008 |
| 3 | C1-O2-C3-O4 0°; O2-C3-C5-C6 -180°; C7-C8-O9-H16 -178° | 0.010 |

COc1ccc(C(=O)O)s1:

| conformer | shape | ΔE (eV) |
| --- | --- | --- |
| 1 | C1-O2-C3-C4 0°; C5-C6-C7-O8 -179°; C6-C7-O9-H16 -180° | 0.000 |
| 2 | C1-O2-C3-C4 -180°; C5-C6-C7-O8 -180°; C6-C7-O9-H16 180° | 0.005 |
| 3 | C1-O2-C3-C4 -179°; C5-C6-C7-O8 0°; C6-C7-O9-H16 -180° | 0.017 |
| 4 | C1-O2-C3-C4 -1°; C5-C6-C7-O8 180°; C6-C7-O9-H16 0° | 0.237 |
| 5 | C1-O2-C3-C4 179°; C5-C6-C7-O8 179°; C6-C7-O9-H16 0° | 0.237 |

COc1ccc(C(C)C)s1:

| conformer | shape | ΔE (eV) |
| --- | --- | --- |
| 1 | C1-O2-C3-C4 0°; C5-C6-C7-C8 118° | 0.000 |
| 2 | C1-O2-C3-C4 -180°; C5-C6-C7-C8 -118° | 0.039 |
| 3 | C1-O2-C3-C4 0°; C5-C6-C7-C8 62° | 0.042 |
| 4 | C1-O2-C3-C4 -179°; C5-C6-C7-C8 -62° | 0.078 |